Enthalpies of isomers (computed, gas phase, 298.15 K)

C9H9BrO (±2 kJ/mol):

{"isomer": "O=CC[C@@H](Br)c1ccccc1", "relative_enthalpy_kj_per_mol": 0.0}
{"isomer": "C=Cc1cccc(OCBr)c1", "relative_enthalpy_kj_per_mol": 64.1}
{"isomer": "C=CCOc1cccc(Br)c1", "relative_enthalpy_kj_per_mol": 82.7}

C7H10BClO2 (±0.9 kJ/mol):

{"isomer": "OB(O)[C@H]1C=C[C@@H](CCl)C=C1", "relative_enthalpy_kj_per_mol": 0.0}
{"isomer": "OB(O)[C@H]1C=C[C@H](CCl)C=C1", "relative_enthalpy_kj_per_mol": 7.0}